# Electron affinities of radicals (computed, gas phase, 298.15 K, ±0.5 kcal/mol)

radical: anion | electron affinity (kcal/mol)
[CH2]C(=O)NC1CCCC1C(C)(C)C: [CH2-]C(=O)NC1CCCC1C(C)(C)C | 37.0
CC(=O)[N]C1CCCC1C(C)(C)C: CC(=O)[N-]C1CCCC1C(C)(C)C | 62.4
[CH2]C(=O)NC1CCCC1C(C)=O: [CH2-]C(=O)NC1CCCC1C(C)=O | 43.7
CC(=O)[N]C1CCCC1C(C)=O: CC(=O)[N-]C1CCCC1C(C)=O | 71.2
CC(=O)NC1CCC[C]1C(C)=O: CC(=O)NC1CCC[C-]1C(C)=O | 49.1
[CH2]C(=O)C1CCCC1NC(C)=O: [CH2-]C(=O)C1CCCC1NC(C)=O | 58.2
[CH2]C(=O)NC1CCCC1C(N)=O: [CH2-]C(=O)NC1CCCC1C(N)=O | 49.1
CC(=O)[N]C1CCCC1C(N)=O: CC(=O)[N-]C1CCCC1C(N)=O | 76.2
CC(=O)NC1CCC[C]1C(N)=O: CC(=O)NC1CCC[C-]1C(N)=O | 42.4
CC(=O)NC1CCCC1C([NH])=O: CC(=O)NC1CCCC1C([NH-])=O | 74.5